## Conformers (calculated, isolated molecules, atoms numbered as in the SMILES, hydrogens last, from a machine-learned potential, ±0.1 kcal/mol)

### COCC[C@H](O)[C@@H](O)[N+](=O)[O-]

conformer	shape	energy above the lowest (kcal/mol)
1	C1-O2-C3-C4 -178°; O2-C3-C4-C5 62°; C3-C4-C5-O6 -69°; C4-C5-O6-H20 39°; C4-C5-C7-O8 70°; hydrogen bond O6-H···O2 1.90 Å; hydrogen bond O8-H···O6 2.18 Å	0.00
2	C1-O2-C3-C4 -177°; O2-C3-C4-C5 -71°; C3-C4-C5-O6 -158°; C4-C5-O6-H20 -80°; C4-C5-C7-O8 -71°; hydrogen bond O6-H···O11 2.01 Å; hydrogen bond O8-H···O2 1.74 Å	0.48
3	C1-O2-C3-C4 173°; O2-C3-C4-C5 43°; C3-C4-C5-O6 176°; C4-C5-O6-H20 -74°; C4-C5-C7-O8 -76°; hydrogen bond O6-H···O11 2.12 Å; hydrogen bond O8-H···O2 1.80 Å	1.92
4	C1-O2-C3-C4 -180°; O2-C3-C4-C5 50°; C3-C4-C5-O6 178°; C4-C5-O6-H20 174°; C4-C5-C7-O8 73°; hydrogen bond O6-H···O10 2.23 Å; hydrogen bond O8-H···O6 2.13 Å	2.06
5	C1-O2-C3-C4 -177°; O2-C3-C4-C5 -174°; C3-C4-C5-O6 -60°; C4-C5-O6-H20 177°; C4-C5-C7-O8 74°; hydrogen bond O6-H···O10 2.22 Å; hydrogen bond O8-H···O6 2.14 Å	2.81

### CC(=O)Nc1nc2ccc(C(N)=O)cc2[nH]1

conformer	shape	energy above the lowest (kcal/mol)
1	C1-C2-N4-C5 -180°; C2-N4-C5-N6 180°; C9-C10-C11-N12 -19°; C10-C11-N12-H23 -171°; hydrogen bond N16-H···O3 2.04 Å	0.00
2	C1-C2-N4-C5 -180°; C2-N4-C5-N6 180°; C9-C10-C11-N12 -159°; C10-C11-N12-H23 26°; hydrogen bond N16-H···O3 2.03 Å	0.66
3	C1-C2-N4-C5 0°; C2-N4-C5-N6 0°; C9-C10-C11-N12 -18°; C10-C11-N12-H23 -172°	7.17

### CC(=O)CC(C)(C)C#N

conformer	shape	energy above the lowest (kcal/mol)
1	C1-C2-C4-C5 -100°; C2-C4-C5-C6 176°	0.00
2	C1-C2-C4-C5 -179°; C2-C4-C5-C6 -63°	0.03
3	C1-C2-C4-C5 174°; C2-C4-C5-C6 -61°	0.05
4	C1-C2-C4-C5 -174°; C2-C4-C5-C6 175°	0.58
5	C1-C2-C4-C5 -110°; C2-C4-C5-C6 -69°	1.05